Deprotonation enthalpies (computed, isolated molecules, 298.15 K, ±0.5 kcal/mol):

**CC(=O)CNS(=O)(=O)CCN**

ion formed: atom | deprotonation enthalpy (kcal/mol)
CC(=O)C[N-]S(=O)(=O)CCN: N | 341.4
CC(=O)[CH-]NS(=O)(=O)CCN: C | 343.0
[CH2-]C(=O)CNS(=O)(=O)CCN: C | 347.4
CC(=O)CNS(=O)(=O)[CH-]CN: C | 367.4

**CC(=O)CNS(=O)(=O)CCO**

CC(=O)[CH-]NS(=O)(=O)CCO: C | 333.6
CC(=O)C[N-]S(=O)(=O)CCO: N | 339.3
[CH2-]C(=O)CNS(=O)(=O)CCO: C | 342.4
CC(=O)CNS(=O)(=O)[CH-]CO: C | 358.2

**CC(=O)CNS(=O)(=O)CCc1ccccc1**

CC(=O)[CH-]NS(=O)(=O)CCc1ccccc1: C | 339.6
CC(=O)C[N-]S(=O)(=O)CCc1ccccc1: N | 339.8
[CH2-]C(=O)CNS(=O)(=O)CCc1ccccc1: C | 343.1
CC(=O)CNS(=O)(=O)[CH-]Cc1ccccc1: C | 361.1

**CC(=O)CNS(=O)(=O)CCl**

CC(=O)C[N-]S(=O)(=O)CCl: N | 337.8
CC(=O)[CH-]NS(=O)(=O)CCl: C | 340.6
[CH2-]C(=O)CNS(=O)(=O)CCl: C | 344.7
CC(=O)CNS(=O)(=O)[CH-]Cl: C | 356.4

**CC(=O)CNS(=O)(=O)CF**

CC(=O)C[N-]S(=O)(=O)CF: N | 334.5
CC(=O)[CH-]NS(=O)(=O)CF: C | 342.3
[CH2-]C(=O)CNS(=O)(=O)CF: C | 346.2
CC(=O)CNS(=O)(=O)[CH-]F: C | 362.4

**CC(=O)CNS(=O)(=O)CO**

CC(=O)[CH-]NS(=O)(=O)CO: C | 332.5
[CH2-]C(=O)CNS(=O)(=O)CO: C | 337.6
CC(=O)C[N-]S(=O)(=O)CO: N | 338.8
CC(=O)CNS(=O)(=O)[CH-]O: C | 369.4